## Enthalpies of isomers, computed (isolated molecules, 298.15 K)

### C8H13FO2 (±0.9 kJ/mol)

{"isomer": "CC(=O)O[C@@H]1CCC[C@@H](F)C1", "relative_enthalpy_kj_per_mol": 0.0}
{"isomer": "CC(=O)O[C@@H]1CCC[C@H](F)C1", "relative_enthalpy_kj_per_mol": 1.3}

### C12H18F2N2O6 (±1.3 kJ/mol)

{"isomer": "CCOC(F)(F)[C@@H]1N(C(N)=O)CCC[C@]1(C(=O)O)C(=O)OC", "relative_enthalpy_kj_per_mol": 0.0}
{"isomer": "CCOC(F)(F)[C@@H]1N(C(N)=O)CCC[C@@]1(C(=O)O)C(=O)OC", "relative_enthalpy_kj_per_mol": 8.4}

### C4H6N2O (±1.4 kJ/mol)

{"isomer": "OCn1ccnc1", "relative_enthalpy_kj_per_mol": 0.0}
{"isomer": "CNc1ncco1", "relative_enthalpy_kj_per_mol": 11.9}
{"isomer": "N#C[C@@H](C=O)CN", "relative_enthalpy_kj_per_mol": 33.2}
{"isomer": "CCc1ncon1", "relative_enthalpy_kj_per_mol": 60.0}
{"isomer": "O=C[C@@H]1CCN=N1", "relative_enthalpy_kj_per_mol": 114.9}

### C9H10BrN (±2 kJ/mol)

{"isomer": "Nc1ccc(/C=C/CBr)cc1", "relative_enthalpy_kj_per_mol": 0.0}
{"isomer": "Cc1ccc(/C=N/CBr)cc1", "relative_enthalpy_kj_per_mol": 10.9}
{"isomer": "Br[C@@H]1CC[C@H]1c1ccncc1", "relative_enthalpy_kj_per_mol": 49.0}

### C4H7BO3 (±0.8 kJ/mol)

{"isomer": "OB(O)/C=C\\[C@@H]1CO1", "relative_enthalpy_kj_per_mol": 0.0}
{"isomer": "OB(O)/C=C/[C@@H]1CO1", "relative_enthalpy_kj_per_mol": 3.5}

### C6H11N3O3 (±2 kJ/mol)

{"isomer": "CC(=O)NCNC(=O)NCC=O", "relative_enthalpy_kj_per_mol": 0.0}
{"isomer": "CO/C(CC(N)=O)=N/CC(N)=O", "relative_enthalpy_kj_per_mol": 29.0}
{"isomer": "C=CCCNC(=O)[C@@H](N)[N+](=O)[O-]", "relative_enthalpy_kj_per_mol": 357.7}
{"isomer": "COCONc1[nH]cnc1OC", "relative_enthalpy_kj_per_mol": 357.8}
{"isomer": "O/N=C/[C@@H]1CCN[C@H](/C=N/O)O1", "relative_enthalpy_kj_per_mol": 454.6}

### C15H14N6 (±1.3 kJ/mol)

{"isomer": "CN(C)/C(=N/c1ccccc1)c1cc2nccnc2nn1", "relative_enthalpy_kj_per_mol": 0.0}
{"isomer": "CN(C)/C(=N\\c1ccccc1)c1cc2nccnc2nn1", "relative_enthalpy_kj_per_mol": 13.8}

### C7H13NO3S (±0.9 kJ/mol)

{"isomer": "CC(=O)NC[C@@H](CC=O)[S@](C)=O", "relative_enthalpy_kj_per_mol": 0.0}
{"isomer": "CC(=O)NC[C@@H](CC=O)[S@@](C)=O", "relative_enthalpy_kj_per_mol": 1.5}